Computed isomers of C11H9NO (isolated molecules, 298.15 K, ±1 kJ/mol)

isomer: ΔH relative to the lowest isomer listed (kJ/mol)
- N#C/C=C\C(=O)Cc1ccccc1: 7.7
- N#C/C=C/C(=O)Cc1ccccc1: 0.0